Conformers, calculated (isolated molecules, atoms numbered as in the SMILES, hydrogens last, ±0.004 eV):

CN[C@H]1[C@H](Cl)SS[C@H]1C=O:

conformer	shape	energy above the lowest (eV)
1	C1-N2-C3-C4 66°; S7-C8-C9-O10 109°; hydrogen bond N2-H···O10 2.21 Å	0.000
2	C1-N2-C3-C4 73°; S7-C8-C9-O10 -129°	0.012
3	C1-N2-C3-C4 168°; S7-C8-C9-O10 -117°	0.065
4	C1-N2-C3-C4 156°; S7-C8-C9-O10 -118°	0.074
5	C1-N2-C3-C4 160°; S7-C8-C9-O10 -3°	0.123

18
CN[C@H]1[C@H](Cl)SS[C@H]1C=O conformer 1, 0.000 eV
C -2.113 0.681 -0.805
N -1.097 0.551 0.231
C -0.125 -0.487 -0.016
C 0.809 -0.263 -1.250
Cl 0.182 -1.169 -2.669
S 2.521 -0.684 -0.864
S 2.040 -1.880 0.748
C 0.712 -0.744 1.239
C 1.361 0.473 1.846
O 1.387 1.556 1.313
H -2.822 1.449 -0.505
H -2.650 -0.262 -0.898
H -1.716 0.939 -1.792
H -0.617 1.429 0.380
H -0.668 -1.410 -0.221
H 0.811 0.785 -1.542
H 0.118 -1.259 1.995
H 1.866 0.295 2.809

18
CN[C@H]1[C@H](Cl)SS[C@H]1C=O conformer 2, 0.012 eV
C 0.487 0.681 -2.098
N 0.478 0.718 -0.642
C -0.378 -0.273 -0.030
C 0.193 -1.700 -0.117
Cl -1.068 -2.894 0.307
S 1.626 -1.731 0.954
S 0.619 -0.783 2.503
C -0.628 0.053 1.453
C -0.594 1.549 1.701
O -1.592 2.178 1.948
H -0.523 0.862 -2.463
H 1.126 1.479 -2.467
H 0.840 -0.264 -2.527
H 1.420 0.624 -0.279
H -1.339 -0.250 -0.547
H 0.533 -1.938 -1.122
H -1.600 -0.329 1.758
H 0.399 2.018 1.669

18
CN[C@H]1[C@H](Cl)SS[C@H]1C=O conformer 3, 0.065 eV
C -1.696 0.499 1.199
N -1.153 0.235 -0.131
C 0.004 -0.639 -0.101
C 0.353 -1.120 -1.507
Cl -0.917 -2.183 -2.147
S 1.885 -2.057 -1.356
S 2.759 -0.493 -0.312
C 1.216 0.126 0.466
C 1.125 1.598 0.115
O 1.143 2.466 0.950
H -1.010 1.132 1.761
H -1.875 -0.417 1.774
H -2.634 1.037 1.096
H -1.868 -0.203 -0.700
H -0.152 -1.538 0.509
H 0.467 -0.292 -2.203
H 1.283 0.023 1.546
H 1.071 1.825 -0.960

18
CN[C@H]1[C@H](Cl)SS[C@H]1C=O conformer 4, 0.074 eV
C -1.945 0.594 0.688
N -1.182 -0.132 -0.316
C 0.085 -0.666 0.121
C 0.438 -1.847 -0.789
Cl 1.738 -2.832 -0.060
S 0.869 -1.134 -2.374
S 2.141 0.252 -1.501
C 1.300 0.301 0.129
C 0.942 1.743 0.391
O 1.383 2.375 1.318
H -2.196 -0.085 1.502
H -1.435 1.462 1.120
H -2.874 0.935 0.239
H -1.094 0.375 -1.185
H -0.048 -1.040 1.138
H -0.428 -2.487 -0.932
H 2.031 -0.021 0.868
H 0.276 2.205 -0.357

CN[C@H]1[C@@H](C=O)SS[C@H]1Cl:

conformer	shape	energy above the lowest (eV)
1	C1-N2-C3-C4 67°; C3-C4-C5-O6 -73°	0.000
2	C1-N2-C3-C4 179°; C3-C4-C5-O6 -83°	0.046
3	C1-N2-C3-C4 170°; C3-C4-C5-O6 -109°	0.074
4	C1-N2-C3-C4 62°; C3-C4-C5-O6 155°	0.177

18
CN[C@H]1[C@@H](C=O)SS[C@H]1Cl conformer 1, 0.000 eV
C -0.835 -1.707 -1.197
N -0.404 -0.315 -1.225
C -0.577 0.373 0.020
C 0.316 -0.090 1.219
C 1.768 -0.318 0.829
O 2.099 -1.278 0.177
S 0.192 1.129 2.555
S -0.753 2.636 1.439
C -0.405 1.881 -0.136
Cl 1.234 2.252 -0.772
H -1.889 -1.746 -0.923
H -0.263 -2.329 -0.503
H -0.733 -2.125 -2.195
H 0.557 -0.251 -1.537
H -1.611 0.226 0.340
H -0.077 -1.041 1.580
H 2.493 0.429 1.187
H -1.113 2.274 -0.860

18
CN[C@H]1[C@@H](C=O)SS[C@H]1Cl conformer 2, 0.046 eV
C -1.011 0.369 2.072
N -0.228 0.808 0.929
C -0.496 0.087 -0.280
C 0.355 0.623 -1.448
C 1.842 0.749 -1.125
O 2.287 1.707 -0.544
S 0.130 -0.457 -2.888
S -0.735 -2.071 -1.857
C -0.351 -1.448 -0.236
Cl 1.272 -1.907 0.380
H -0.800 -0.659 2.390
H -0.814 1.032 2.910
H -2.071 0.443 1.828
H 0.760 0.818 1.143
H -1.544 0.252 -0.548
H -0.011 1.619 -1.694
H 2.482 -0.072 -1.481
H -1.069 -1.892 0.449

18
CN[C@H]1[C@@H](C=O)SS[C@H]1Cl conformer 3, 0.074 eV
C 1.066 0.359 -1.985
N 0.277 0.715 -0.816
C 0.399 -0.227 0.271
C -0.257 0.361 1.539
C -1.407 1.293 1.192
O -1.314 2.487 1.340
S -0.910 -0.980 2.588
S -0.137 -2.540 1.460
C -0.204 -1.602 -0.060
Cl -1.833 -1.479 -0.770
H 2.110 0.120 -1.746
H 0.619 -0.501 -2.481
H 1.051 1.188 -2.688
H 0.524 1.641 -0.492
H 1.446 -0.455 0.519
H 0.480 0.941 2.093
H -2.321 0.814 0.815
H 0.412 -2.135 -0.781

18
CN[C@H]1[C@@H](C=O)SS[C@H]1Cl conformer 4, 0.177 eV
C 0.070 2.001 -0.915
N -0.635 1.182 0.056
C -0.648 -0.228 -0.249
C 0.724 -0.957 -0.321
C 1.780 -0.479 0.660
O 2.686 -1.176 1.039
S 0.498 -2.755 -0.093
S -1.570 -2.683 0.149
C -1.550 -0.994 0.713
Cl -0.952 -0.786 2.394
H 1.135 1.763 -1.025
H -0.402 1.882 -1.890
H -0.016 3.046 -0.627
H -0.307 1.346 0.998
H -1.114 -0.340 -1.231
H 1.149 -0.789 -1.314
H 1.717 0.578 0.967
H -2.566 -0.610 0.688

CN[C@H]1[C@@H](Cl)SS[C@@H]1C=O:

conformer	shape	energy above the lowest (eV)
1	C1-N2-C3-C4 172°; S7-C8-C9-O10 114°	0.000
2	C1-N2-C3-C4 172°; S7-C8-C9-O10 -113°	0.009
3	C1-N2-C3-C4 61°; S7-C8-C9-O10 -133°	0.073
4	C1-N2-C3-C4 -66°; S7-C8-C9-O10 -115°	0.148
5	C1-N2-C3-C4 173°; S7-C8-C9-O10 -123°	0.150

18
CN[C@H]1[C@@H](Cl)SS[C@@H]1C=O conformer 1, 0.000 eV
C 1.240 -0.054 -1.751
N 1.258 -0.573 -0.389
C -0.020 -0.538 0.276
C 0.041 -1.271 1.619
Cl 1.343 -0.594 2.644
S -1.583 -1.138 2.348
S -1.665 0.902 1.996
C -0.637 0.874 0.483
C -1.545 1.271 -0.654
O -1.420 2.282 -1.297
H 0.548 -0.648 -2.348
H 0.945 0.997 -1.829
H 2.232 -0.168 -2.181
H 1.946 -0.087 0.172
H -0.722 -1.117 -0.332
H 0.267 -2.323 1.473
H 0.145 1.621 0.612
H -2.373 0.562 -0.841

18
CN[C@H]1[C@@H](Cl)SS[C@@H]1C=O conformer 2, 0.009 eV
C 1.627 -0.714 1.239
N 0.379 -1.233 0.700
C -0.168 -0.429 -0.365
C -1.363 -1.118 -1.028
Cl -2.557 -1.665 0.189
S -2.038 0.058 -2.200
S -2.106 1.542 -0.772
C -0.527 1.033 0.010
C 0.514 2.034 -0.443
O 1.440 1.769 -1.167
H 1.544 0.287 1.682
H 1.993 -1.394 2.004
H 2.367 -0.662 0.442
H -0.309 -1.356 1.431
H 0.595 -0.354 -1.142
H -1.046 -2.001 -1.575
H -0.693 1.139 1.084
H 0.349 3.065 -0.086

18
CN[C@H]1[C@@H](Cl)SS[C@@H]1C=O conformer 3, 0.073 eV
C -1.422 1.564 -0.958
N -0.199 1.212 -0.246
C -0.073 -0.213 -0.016
C -0.018 -1.041 -1.303
Cl 1.181 -0.406 -2.455
S 0.300 -2.723 -0.763
S 1.878 -2.139 0.440
C 1.181 -0.484 0.819
C 0.915 -0.367 2.303
O -0.114 0.066 2.760
H -1.332 1.273 -2.003
H -2.320 1.095 -0.537
H -1.548 2.643 -0.927
H -0.211 1.661 0.661
H -0.934 -0.616 0.535
H -0.979 -1.056 -1.813
H 1.958 0.233 0.543
H 1.734 -0.701 2.961

18
CN[C@H]1[C@@H](Cl)SS[C@@H]1C=O conformer 4, 0.148 eV
C 1.964 -0.286 0.986
N 1.486 -0.260 -0.393
C 0.071 -0.138 -0.640
C -0.867 -1.321 -0.194
Cl 0.046 -2.832 0.100
S -1.956 -0.864 1.183
S -0.988 0.898 1.656
C -0.493 1.163 -0.075
C -1.720 1.644 -0.814
O -2.257 1.013 -1.690
H 3.016 -0.561 0.962
H 1.891 0.705 1.429
H 1.434 -0.989 1.633
H 1.826 -1.075 -0.881
H -0.050 -0.089 -1.723
H -1.543 -1.559 -1.010
H 0.269 1.945 -0.068
H -2.126 2.606 -0.461

CN[C@@H]1[C@@H](C=O)SS[C@H]1Cl:

conformer	shape	energy above the lowest (eV)
1	C1-N2-C3-C4 -70°; C3-C4-C5-O6 -66°	0.000
2	C1-N2-C3-C4 -69°; C3-C4-C5-O6 -118°	0.020
3	C1-N2-C3-C4 -72°; C3-C4-C5-O6 2°	0.024
4	C1-N2-C3-C4 -170°; C3-C4-C5-O6 -61°	0.029
5	C1-N2-C3-C4 -172°; C3-C4-C5-O6 155°	0.087

18
CN[C@@H]1[C@@H](C=O)SS[C@H]1Cl conformer 1, 0.000 eV
C 2.228 -0.582 0.423
N 1.296 0.526 0.560
C -0.090 0.148 0.449
C -0.546 -0.283 -0.969
C -1.692 -1.286 -0.918
O -1.529 -2.385 -0.453
S -0.993 1.185 -1.951
S -0.805 2.574 -0.405
C -0.955 1.334 0.873
Cl -2.641 0.795 1.143
H 2.052 -1.300 1.223
H 3.241 -0.203 0.524
H 2.156 -1.117 -0.531
H 1.506 1.266 -0.098
H -0.270 -0.693 1.123
H 0.290 -0.788 -1.454
H -2.656 -0.958 -1.337
H -0.592 1.766 1.801

18
CN[C@@H]1[C@@H](C=O)SS[C@H]1Cl conformer 2, 0.020 eV
C -1.463 -0.870 -1.303
N -1.015 0.455 -0.881
C 0.250 0.415 -0.176
C 0.082 -0.267 1.199
C 0.700 -1.642 1.234
O 0.070 -2.651 1.426
S 0.889 0.743 2.500
S 2.151 1.716 1.196
C 0.787 1.833 0.022
Cl 1.369 2.508 -1.513
H -0.709 -1.412 -1.886
H -1.711 -1.474 -0.431
H -2.362 -0.764 -1.904
H -0.895 1.036 -1.703
H 1.027 -0.132 -0.734
H -0.973 -0.327 1.462
H 1.794 -1.659 1.086
H 0.012 2.492 0.405

18
CN[C@@H]1[C@@H](C=O)SS[C@H]1Cl conformer 3, 0.024 eV
C -1.981 0.871 0.249
N -1.305 -0.113 -0.592
C -0.005 -0.489 -0.059
C 1.008 0.654 -0.237
C 1.473 1.280 1.060
O 1.124 0.921 2.155
S 2.500 0.046 -1.119
S 2.273 -1.871 -0.416
C 0.506 -1.737 -0.777
Cl -0.345 -3.190 -0.214
H -1.450 1.821 0.206
H -2.985 1.037 -0.135
H -2.044 0.569 1.300
H -1.877 -0.949 -0.627
H -0.040 -0.724 1.012
H 0.597 1.431 -0.886
H 2.196 2.103 0.931
H 0.355 -1.660 -1.851

18
CN[C@@H]1[C@@H](C=O)SS[C@H]1Cl conformer 4, 0.029 eV
C -2.000 -0.480 -1.348
N -1.415 0.079 -0.138
C -0.008 -0.196 0.023
C 0.458 0.213 1.427
C 1.601 -0.664 1.934
O 1.459 -1.850 2.079
S 0.934 1.976 1.446
S 0.792 2.282 -0.611
C 0.885 0.541 -0.993
Cl 2.550 -0.120 -0.935
H -1.875 -1.562 -1.334
H -1.574 -0.098 -2.282
H -3.066 -0.266 -1.354
H -1.574 1.079 -0.094
H 0.146 -1.272 -0.084
H -0.388 0.071 2.099
H 2.543 -0.147 2.178
H 0.533 0.413 -2.014